# Electron affinities of radicals, computed (gas phase, 298.15 K, ±0.5 kcal/mol)

| radical | anion | electron affinity (kcal/mol) |
| --- | --- | --- |
| C=CC(=CC[NH])C1CC1 | C=CC(=CC[NH-])C1CC1 | 25.8 |